Enthalpies of isomers of C11H10N2O4, calculated (gas phase, 298.15 K, machine-learned potential, ±1.1 kJ/mol)

{"isomer": "N#C[C@](O)(C[C@@H]1CO1)c1ccc([N+](=O)[O-])cc1", "delta_h_relative_to_the_lowest_isomer_listed_kj_per_mol": 0.0}
{"isomer": "N#C[C@](O)(C[C@H]1CO1)c1ccc([N+](=O)[O-])cc1", "delta_h_relative_to_the_lowest_isomer_listed_kj_per_mol": 3.7}